Bond dissociation enthalpies of CN=C(S)CCC#N, computed (gas phase, 298.15 K, ±1.9 kJ/mol)

bond: radicals formed | bond dissociation enthalpy (kJ/mol)
C-C: [CH2]CC(S)=NC + [C]#N | 508
C-H: CN=C(S)C[CH]C#N + [H] | 394
C-H: CN=C(S)[CH]CC#N + [H] | 386
C-C: CN=[C]S + [CH2]CC#N | 373
C-H: [CH2]N=C(S)CCC#N + [H] | 371
S-H: CN=C([S])CCC#N + [H] | 370
C-N: [CH3] + [N]=C(S)CCC#N | 324
C-S: CN=[C]CCC#N + [SH] | 322
C-C: [CH2]C(S)=NC + [CH2]C#N | 316